**Isomers, computed (gas phase, 298.15 K)**

**C7H10N2O (±0.2 kcal/mol)**

isomer: relative enthalpy (kcal/mol)
CC#C[C@@H]1NC(=O)[C@@H]1CN: 0.7
CC#C[C@@H]1NC(=O)[C@H]1CN: 0.0

**C5H8O2S (±0.18 kcal/mol)**

CC(=O)O/C=C\CS: 0.0
CC(=O)O/C=C/CS: 0.1

**C17H24N2O (±0.3 kcal/mol)**

CC(C)(C)[C@@H]1CCC[C@@H](C#N)C[C@@H]1/C=C/c1cocn1: 0.0
CC(C)(C)[C@@H]1CCC[C@@H](C#N)C[C@@H]1/C=C\c1cocn1: 0.3
CC(C)(C)[C@@H]1CCC[C@@H](C#N)C[C@H]1/C=C\c1cocn1: 1.6
CC(C)(C)[C@@H]1CCC[C@@H](C#N)C[C@H]1/C=C/c1cocn1: 1.6

**C3H5N3O2S (±0.4 kcal/mol)**

CSCOc1nnno1: 52.3
CSc1nonc1NO: 86.2
OCCOc1nnsn1: 23.7
NS(=O)(=O)c1ncc[nH]1: 0.0
CS(=O)(=O)c1ncn[nH]1: 14.8

**C12H17NO (±0.2 kcal/mol)**

CC(C)(C)/C=C/[C@@H](O)c1ccncc1: 0.0
CC(C)(C)/C=C\[C@@H](O)c1ccncc1: 4.6

**C5H10N2O (±0.4 kcal/mol)**

C=C(C)[C@@H](CN)N=O: 1.7
C=CCC[C@@H](N)N=O: 0.0